Computed conformers (gas phase, atoms numbered as in the SMILES, hydrogens last, from a machine-learned potential, ±0.4 kJ/mol):

**FC(F)CC[C@H](Br)c1ccc(C(F)(F)F)cc1**

conformer	shape	ΔE (kJ/mol)
1	F1-C2-C4-C5 53°; C2-C4-C5-C6 71°; C4-C5-C6-Br7 179°; C5-C6-C8-C9 -121°; C10-C11-C12-F13 -32°	0.0
2	F1-C2-C4-C5 -58°; C2-C4-C5-C6 -174°; C4-C5-C6-Br7 -62°; C5-C6-C8-C9 -120°; C10-C11-C12-F13 -102°	0.2
3	F1-C2-C4-C5 58°; C2-C4-C5-C6 179°; C4-C5-C6-Br7 -176°; C5-C6-C8-C9 -123°; C10-C11-C12-F13 25°	0.7
4	F1-C2-C4-C5 -53°; C2-C4-C5-C6 -52°; C4-C5-C6-Br7 -56°; C5-C6-C8-C9 -117°; C10-C11-C12-F13 -98°	1.3
5	F1-C2-C4-C5 172°; C2-C4-C5-C6 58°; C4-C5-C6-Br7 177°; C5-C6-C8-C9 -127°; C10-C11-C12-F13 146°	3.3

**FC(F)CC[C@H](Br)c1ccncc1**

conformer	shape	ΔE (kJ/mol)
1	F1-C2-C4-C5 -57°; C2-C4-C5-C6 -174°; C4-C5-C6-Br7 -62°; C5-C6-C8-C9 -120°	0.0
2	F1-C2-C4-C5 -60°; C2-C4-C5-C6 179°; C4-C5-C6-Br7 -177°; C5-C6-C8-C9 50°	0.5
3	F1-C2-C4-C5 176°; C2-C4-C5-C6 74°; C4-C5-C6-Br7 -178°; C5-C6-C8-C9 -118°	0.9
4	F1-C2-C4-C5 -172°; C2-C4-C5-C6 -51°; C4-C5-C6-Br7 -56°; C5-C6-C8-C9 62°	1.0
5	F1-C2-C4-C5 55°; C2-C4-C5-C6 59°; C4-C5-C6-Br7 179°; C5-C6-C8-C9 -124°	2.9

**FC[C@H](Br)CCOC(F)(F)F**

conformer	shape	ΔE (kJ/mol)
1	F1-C2-C3-Br4 -177°; C2-C3-C5-C6 -176°; C3-C5-C6-O7 61°; C5-C6-O7-C8 178°; C6-O7-C8-F9 60°	0.0
2	F1-C2-C3-Br4 69°; C2-C3-C5-C6 -172°; C3-C5-C6-O7 61°; C5-C6-O7-C8 -180°; C6-O7-C8-F9 60°	3.0
3	F1-C2-C3-Br4 -176°; C2-C3-C5-C6 -175°; C3-C5-C6-O7 178°; C5-C6-O7-C8 -179°; C6-O7-C8-F9 -179°	4.5
4	F1-C2-C3-Br4 73°; C2-C3-C5-C6 -52°; C3-C5-C6-O7 -56°; C5-C6-O7-C8 -178°; C6-O7-C8-F9 -179°	6.4
5	F1-C2-C3-Br4 -177°; C2-C3-C5-C6 62°; C3-C5-C6-O7 -72°; C5-C6-O7-C8 -177°; C6-O7-C8-F9 60°	6.9

**FCC[C@H](Br)CF**

conformer	shape	ΔE (kJ/mol)
1	F1-C2-C3-C4 -61°; C2-C3-C4-Br5 -67°; C3-C4-C6-F7 -62°	0.0
2	F1-C2-C3-C4 -60°; C2-C3-C4-Br5 -66°; C3-C4-C6-F7 54°	3.1
3	F1-C2-C3-C4 69°; C2-C3-C4-Br5 60°; C3-C4-C6-F7 -60°	5.2
4	F1-C2-C3-C4 55°; C2-C3-C4-Br5 178°; C3-C4-C6-F7 49°	6.3
5	F1-C2-C3-C4 -175°; C2-C3-C4-Br5 67°; C3-C4-C6-F7 -55°	8.6

**FCCCC(Br)Br**

conformer	shape	ΔE (kJ/mol)
1	F1-C2-C3-C4 -62°; C2-C3-C4-C5 177°; C3-C4-C5-Br6 -174°	0.0
2	F1-C2-C3-C4 -61°; C2-C3-C4-C5 -177°; C3-C4-C5-Br6 63°	0.2
3	F1-C2-C3-C4 -53°; C2-C3-C4-C5 -53°; C3-C4-C5-Br6 -58°	0.3
4	F1-C2-C3-C4 -179°; C2-C3-C4-C5 179°; C3-C4-C5-Br6 65°	3.9
5	F1-C2-C3-C4 179°; C2-C3-C4-C5 180°; C3-C4-C5-Br6 -63°	4.4

**FCCC[C@H](Br)[C@@H]1CO1**

conformer	shape	ΔE (kJ/mol)
1	F1-C2-C3-C4 -54°; C2-C3-C4-C5 -53°; C3-C4-C5-Br6 -60°; C4-C5-C7-C8 -92°	0.0
2	F1-C2-C3-C4 -62°; C2-C3-C4-C5 -175°; C3-C4-C5-Br6 -64°; C4-C5-C7-C8 -92°	3.5
3	F1-C2-C3-C4 180°; C2-C3-C4-C5 -178°; C3-C4-C5-Br6 -71°; C4-C5-C7-C8 24°	4.0
4	F1-C2-C3-C4 -70°; C2-C3-C4-C5 71°; C3-C4-C5-Br6 -175°; C4-C5-C7-C8 -98°	4.1
5	F1-C2-C3-C4 64°; C2-C3-C4-C5 179°; C3-C4-C5-Br6 -173°; C4-C5-C7-C8 -97°	4.8